**Enthalpies of isomers of C6H10FNO2, computed (isolated molecules, 298.15 K, ±0.8 kJ/mol)**

{"isomer": "N#CC[C@H](O)[C@@H](O)CCF", "enthalpy_above_the_lowest_of_these_kj_per_mol": 0}
{"isomer": "N#CC[C@H](O)[C@H](O)CCF", "enthalpy_above_the_lowest_of_these_kj_per_mol": 4}